## Bonds broken and formed, calculated (isolated molecules, 298.15 K, bond dissociation enthalpies in kJ/mol, from a machine-learned potential, ±2 kJ/mol)

COC(Br)CCCl + ClCl (chlorine) -> COC(Br)CCl + ClCCl (dichloromethane); broken C-C in COC(Br)CCCl 365.3, Cl-Cl in ClCl (chlorine) 242.0; formed C-Cl in COC(Br)CCl 340.3, C-Cl in ClCCl (dichloromethane) 329.8; ΔH 607.3 - 670.1 = -62.8 kJ/mol